Deprotonation enthalpies of SC=CC1CO1 (computed, gas phase, 298.15 K, from a machine-learned potential, ±0.4 kcal/mol)

| ion formed | atom | deprotonation enthalpy (kcal/mol) |
| --- | --- | --- |
| [S-]C=CC1CO1 | S | 338.4 |